Geometry and vibrations, computed (isolated molecules, Å, at the energy minimum)

NC(=O)n1nnc(C(F)(F)F)c1Cc1onnc1Sc1ncsn1, C9H5F3N8O2S2

Vibrational wavenumbers, cm⁻¹: 17, 29, 37, 42, 54, 65, 67, 81, 92, 139, 152, 190, 206, 223, 251, 267, 278, 290, 309, 319, 359, 369, 418, 445, 476, 488, 498, 521, 534, 574, 577, 586, 597, 651, 674, 675, 693, 706, 713, 743, 755, 761, 775, 815, 828, 855, 874, 936, 941, 986, 1041, 1096, 1134, 1148, 1177, 1184, 1191, 1206, 1210, 1228, 1274, 1294, 1313, 1325, 1365, 1369, 1403, 1434, 1456, 1471, 1482, 1496, 1599, 1612, 1640, 1834, 3097, 3152, 3234, 3600, 3746
Zero-point energy: 106.8 kcal/mol
Entropy at 298.15 K (vibrations below 60 cm^-1 counted as 60): 632.3 J/(mol K)
Rotational constants (GHz): 0.242, 0.233, 0.213

29
NC(=O)n1nnc(C(F)(F)F)c1Cc1onnc1Sc1ncsn1 C9H5F3N8O2S2
F 2.8794 0.2987 1.9688
H -0.2223 -2.2886 -1.6241
C 0.8259 -0.6394 -0.7928
C -0.7088 3.2427 1.5203
O -1.1933 -0.7686 -2.9023
O -0.4861 -3.2757 1.2112
S 0.2890 2.3114 2.5328
F 2.2763 -1.7010 1.4239
C 1.8127 0.0032 -0.0889
C -0.6325 -2.1990 0.4561
H -0.7281 2.3325 -2.5279
N -2.1380 -2.1274 2.0606
S -2.3549 0.0260 0.3676
C -1.3349 1.2097 1.1759
H 1.1263 -2.7247 -0.5652
C 0.2969 -2.0358 -0.7034
C -0.7523 0.2919 -2.5381
N 0.9721 1.5206 -1.3595
N -1.5498 2.5149 0.8286
H -1.9080 1.5667 -3.5716
N 0.3288 0.3495 -1.5851
N -0.4105 0.8985 2.0522
C 2.7376 -0.5391 0.9470
C -1.6576 -1.4516 0.9546
F 3.9560 -0.7703 0.4485
H -0.6515 4.3176 1.4481
N -1.1449 1.5094 -2.9247
N 1.8745 1.3096 -0.4613
N -1.5020 -3.1816 2.2488

CC(=O)Nc1cc(/C=N/O)ncn1, C7H8N4O2

Vibrational wavenumbers, cm⁻¹: 6, 49, 74, 87, 89, 150, 189, 239, 296, 326, 355, 386, 448, 473, 480, 554, 573, 651, 679, 684, 706, 796, 848, 921, 965, 978, 994, 996, 1006, 1013, 1037, 1059, 1182, 1224, 1253, 1268, 1291, 1334, 1406, 1413, 1462, 1477, 1490, 1498, 1544, 1600, 1641, 1680, 1775, 3058, 3135, 3158, 3166, 3192, 3270, 3622, 3833
Zero-point energy: 98.8 kcal/mol
Entropy at 298.15 K (vibrations below 60 cm^-1 counted as 60): 465.9 J/(mol K)
Rotational constants (GHz): 1.222, 0.479, 0.345

21
CC(=O)Nc1cc(/C=N/O)ncn1 C7H8N4O2
C 2.4263 -1.2722 -1.4508
H -3.4130 1.3928 2.2499
O -2.2837 -0.8406 0.1636
H -4.1805 1.2183 0.6654
N 0.8779 1.8417 0.8670
H 2.7986 2.5464 0.7459
N -1.2367 1.0166 0.9742
C 0.0571 0.8499 0.5003
H -4.1698 -0.1465 1.7787
C 2.1347 1.7453 0.4499
H -1.3502 1.8544 1.5206
C -3.5958 0.7050 1.4275
C -2.3267 0.1932 0.7942
O 2.4613 -3.1523 -2.5823
H 3.4786 -1.1884 -1.7010
N 2.6658 0.7748 -0.2878
N 1.7099 -2.2563 -1.8336
H -0.1799 -1.0199 -0.5626
H 1.8195 -3.8306 -2.8062
C 0.4831 -0.2247 -0.2719
C 1.8235 -0.2070 -0.6410